## Computed geometry and vibrations (gas phase, Å, at the energy minimum)

### N[C@]1(/C=N/O)C[C@](C(F)F)(C(F)(F)/C=N/O)[C@@H]2SCCCC[C@@H]21, C13H19F4N3O2S

42
C13H19F4N3O2S
N -0.947 1.496 -1.893
C -1.542 0.608 -0.892
C -2.893 0.238 -1.439
N -3.944 0.342 -0.732
O -5.071 -0.067 -1.459
C -1.610 1.176 0.535
C -0.293 0.775 1.247
C -0.625 0.000 2.530
F -1.456 0.705 3.329
F -1.295 -1.143 2.198
C 0.530 2.027 1.589
F 0.683 2.759 0.444
F -0.186 2.825 2.426
C 1.914 1.863 2.168
N 2.104 1.071 3.142
O 3.430 1.123 3.564
C 0.432 -0.222 0.283
S 1.959 0.397 -0.506
C 2.786 -1.194 -0.739
C 2.264 -2.049 -1.883
C 0.797 -2.466 -1.792
C -0.199 -1.316 -1.995
C -0.666 -0.653 -0.709
H 0.035 1.653 -1.702
H -1.404 2.399 -1.857
H -2.945 -0.104 -2.470
H -5.783 0.069 -0.830
H -1.758 2.253 0.528
H -2.455 0.740 1.062
H 0.254 -0.278 3.102
H 2.700 2.489 1.760
H 3.442 0.518 4.309
H 0.773 -1.084 0.859
H 2.738 -1.732 0.211
H 3.831 -0.936 -0.913
H 2.887 -2.947 -1.925
H 2.417 -1.513 -2.822
H 0.626 -3.215 -2.567
H 0.607 -2.971 -0.839
H -1.086 -1.700 -2.502
H 0.235 -0.570 -2.661
H -1.287 -1.367 -0.161

Vibrational wavenumbers, cm⁻¹: 30, 39, 60, 69, 86, 96, 106, 121, 135, 148, 172, 179, 192, 196, 214, 234, 243, 255, 273, 276, 315, 320, 324, 336, 352, 365, 377, 408, 411, 414, 417, 452, 471, 495, 504, 554, 567, 584, 646, 670, 686, 704, 725, 762, 798, 824, 832, 847, 878, 894, 911, 929, 936, 955, 969, 992, 1001, 1006, 1010, 1040, 1064, 1077, 1096, 1109, 1122, 1131, 1146, 1156, 1163, 1190, 1204, 1215, 1220, 1246, 1261, 1272, 1279, 1290, 1291, 1309, 1312, 1330, 1333, 1345, 1367, 1382, 1384, 1398, 1401, 1410, 1420, 1444, 1446, 1462, 1483, 1497, 1498, 1500, 1658, 1699, 1705, 3016, 3022, 3033, 3041, 3045, 3057, 3070, 3076, 3095, 3097, 3102, 3129, 3146, 3156, 3162, 3490, 3577, 3836, 3843
Zero-point energy: 8.996 eV
Entropy at 298.15 K (vibrations below 60 cm^-1 counted as 60): 654.0 J/(mol K)
Rotational constants (GHz): 0.302, 0.221, 0.165

### N[C@]1(/C=N\O)C[C@](C(F)F)(C(F)(F)/C=N/O)[C@@H]2SCCCC[C@@H]21, C13H19F4N3O2S

42
C13H19F4N3O2S
N -2.339 0.928 0.444
C -1.618 0.734 -0.823
C -2.199 1.641 -1.886
N -2.745 2.798 -1.788
O -2.887 3.347 -0.532
C -1.612 -0.726 -1.308
C -0.363 -1.412 -0.696
C 0.495 -1.996 -1.828
F -0.229 -2.826 -2.611
F 0.911 -0.977 -2.637
C -0.791 -2.525 0.272
F -1.510 -3.462 -0.402
F -1.669 -1.985 1.172
C 0.261 -3.237 1.086
N 1.345 -3.607 0.539
O 2.142 -4.297 1.446
C 0.467 -0.266 -0.028
S 0.517 -0.269 1.797
C 2.112 0.561 2.005
C 2.118 2.064 1.770
C 1.703 2.528 0.376
C 0.213 2.332 0.068
C -0.113 1.025 -0.640
H -1.819 0.539 1.222
H -3.230 0.449 0.408
H -2.110 1.306 -2.914
H -2.677 2.635 0.115
H -1.533 -0.754 -2.394
H -2.532 -1.243 -1.043
H 1.372 -2.526 -1.472
H 0.018 -3.461 2.119
H 2.904 -4.547 0.918
H 1.514 -0.377 -0.315
H 2.828 0.056 1.353
H 2.399 0.343 3.034
H 1.465 2.538 2.506
H 3.133 2.416 1.976
H 2.318 2.036 -0.384
H 1.934 3.591 0.306
H -0.354 2.409 0.996
H -0.141 3.140 -0.573
H 0.301 1.078 -1.651

Vibrational wavenumbers, cm⁻¹: 29, 53, 64, 76, 93, 96, 102, 124, 141, 155, 170, 180, 197, 211, 228, 240, 258, 267, 284, 310, 320, 327, 335, 349, 355, 385, 405, 418, 420, 447, 467, 482, 505, 543, 571, 577, 606, 648, 682, 692, 707, 744, 774, 814, 822, 840, 846, 861, 871, 894, 903, 930, 934, 944, 979, 993, 1004, 1007, 1010, 1043, 1063, 1081, 1094, 1108, 1122, 1131, 1136, 1147, 1164, 1175, 1198, 1210, 1217, 1246, 1259, 1280, 1291, 1292, 1302, 1313, 1330, 1334, 1350, 1366, 1373, 1381, 1388, 1399, 1402, 1416, 1417, 1448, 1462, 1484, 1494, 1497, 1500, 1565, 1642, 1661, 1706, 3017, 3025, 3034, 3043, 3053, 3061, 3072, 3080, 3081, 3099, 3100, 3131, 3156, 3159, 3163, 3342, 3486, 3571, 3833
Zero-point energy: 9.031 eV
Entropy at 298.15 K (vibrations below 60 cm^-1 counted as 60): 640.8 J/(mol K)
Rotational constants (GHz): 0.333, 0.213, 0.171

### CN(c1cccnc1)[C@]12CCCC[C@]13CC[C@@H]3CCS2, C17H24N2S

44
C17H24N2S
C -1.483 -1.047 1.561
N -0.299 -0.248 1.264
C 0.607 -0.154 2.351
C 1.853 -0.774 2.432
C 2.620 -0.585 3.575
C 2.119 0.190 4.610
N 0.922 0.785 4.560
C 0.207 0.616 3.451
C 0.198 -0.269 -0.102
C 1.309 0.786 -0.254
C 0.814 2.191 0.078
C -0.358 2.569 -0.818
C -1.445 1.501 -0.783
C -0.919 0.097 -1.105
C -2.109 -0.868 -1.371
C -1.958 -0.610 -2.882
C -0.558 -0.004 -2.633
C 0.572 -0.942 -3.030
C 0.573 -2.237 -2.239
S 0.893 -1.972 -0.470
H -2.370 -0.617 1.103
H -1.631 -1.057 2.637
H -1.369 -2.080 1.219
H 2.219 -1.391 1.624
H 3.593 -1.048 3.666
H 2.693 0.348 5.513
H -0.754 1.118 3.412
H 2.166 0.523 0.361
H 1.653 0.758 -1.287
H 0.512 2.239 1.125
H 1.634 2.899 -0.051
H 0.002 2.691 -1.843
H -0.776 3.532 -0.519
H -2.234 1.747 -1.498
H -1.904 1.481 0.208
H -1.891 -1.897 -1.094
H -3.057 -0.575 -0.923
H -1.985 -1.484 -3.533
H -2.671 0.122 -3.257
H -0.394 0.967 -3.103
H 0.454 -1.179 -4.092
H 1.543 -0.459 -2.921
H -0.368 -2.770 -2.367
H 1.375 -2.892 -2.574

Vibrational wavenumbers, cm⁻¹: 50, 59, 84, 121, 147, 150, 181, 199, 206, 238, 250, 259, 262, 293, 318, 339, 363, 373, 389, 399, 418, 426, 450, 488, 524, 546, 560, 600, 629, 642, 692, 731, 739, 757, 778, 801, 818, 826, 861, 870, 891, 904, 929, 941, 943, 957, 968, 976, 996, 1001, 1003, 1020, 1029, 1038, 1063, 1070, 1078, 1101, 1119, 1128, 1138, 1144, 1158, 1165, 1174, 1198, 1202, 1205, 1212, 1231, 1239, 1255, 1268, 1275, 1282, 1293, 1303, 1316, 1336, 1348, 1362, 1364, 1365, 1373, 1382, 1388, 1395, 1450, 1460, 1475, 1482, 1488, 1491, 1492, 1494, 1500, 1505, 1510, 1512, 1532, 1613, 1631, 3011, 3023, 3024, 3027, 3044, 3056, 3059, 3064, 3068, 3069, 3074, 3078, 3084, 3095, 3105, 3108, 3112, 3127, 3131, 3146, 3154, 3177, 3192, 3205
Zero-point energy: 10.491 eV
Entropy at 298.15 K (vibrations below 60 cm^-1 counted as 60): 545.8 J/(mol K)
Rotational constants (GHz): 0.627, 0.248, 0.224

### CN(c1cccnc1)[C@]12CCCC[C@@]13CC[C@H]3CCS2, C17H24N2S

44
C17H24N2S
C 2.467 1.472 0.355
N 1.315 0.759 -0.200
C 0.454 1.665 -0.891
C 0.152 2.937 -0.403
C -0.690 3.757 -1.141
C -1.204 3.284 -2.341
N -0.896 2.087 -2.846
C -0.072 1.316 -2.135
C 0.674 -0.161 0.769
C 1.773 -1.014 1.427
C 2.556 -1.816 0.390
C 1.625 -2.731 -0.400
C 0.431 -1.963 -0.964
C -0.304 -1.157 0.115
C -1.004 -2.151 1.091
C -2.309 -1.977 0.292
C -1.729 -0.697 -0.351
C -2.272 0.570 0.295
C -1.926 0.716 1.769
S -0.144 0.774 2.153
H 3.299 0.790 0.508
H 2.246 1.971 1.306
H 2.780 2.223 -0.366
H 0.552 3.268 0.543
H -0.951 4.745 -0.790
H -1.874 3.893 -2.934
H 0.190 0.366 -2.576
H 1.277 -1.693 2.122
H 2.431 -0.392 2.033
H 3.324 -2.405 0.893
H 3.063 -1.139 -0.298
H 2.169 -3.211 -1.215
H 1.275 -3.532 0.253
H 0.782 -1.296 -1.749
H -0.277 -2.658 -1.422
H -0.585 -3.154 1.132
H -1.072 -1.763 2.105
H -3.225 -1.847 0.867
H -2.464 -2.776 -0.430
H -1.844 -0.627 -1.433
H -1.934 1.453 -0.243
H -3.363 0.549 0.210
H -2.374 -0.091 2.349
H -2.322 1.655 2.152

Vibrational wavenumbers, cm⁻¹: 71, 88, 92, 140, 149, 183, 200, 213, 221, 246, 267, 282, 290, 308, 336, 342, 352, 387, 400, 408, 426, 439, 464, 496, 518, 541, 591, 604, 618, 657, 679, 726, 733, 759, 784, 809, 824, 827, 853, 864, 891, 901, 928, 932, 941, 952, 966, 975, 990, 999, 1002, 1013, 1025, 1039, 1060, 1063, 1086, 1101, 1104, 1126, 1137, 1146, 1150, 1157, 1174, 1182, 1199, 1204, 1214, 1220, 1233, 1256, 1267, 1274, 1281, 1295, 1301, 1309, 1332, 1339, 1355, 1357, 1366, 1374, 1383, 1388, 1395, 1451, 1457, 1476, 1483, 1488, 1489, 1493, 1495, 1503, 1511, 1516, 1518, 1532, 1611, 1633, 2993, 3025, 3034, 3042, 3045, 3053, 3060, 3063, 3069, 3074, 3079, 3092, 3099, 3102, 3105, 3112, 3117, 3134, 3136, 3142, 3175, 3197, 3206, 3218
Zero-point energy: 10.514 eV
Entropy at 298.15 K (vibrations below 60 cm^-1 counted as 60): 531.1 J/(mol K)
Rotational constants (GHz): 0.488, 0.316, 0.290